# Electron affinities of radicals (calculated, gas phase, 298.15 K, machine-learned potential, ±0.5 kcal/mol)

radical	anion	electron affinity (kcal/mol)
[NH]Nc1ncnc(C(F)(F)F)n1	[NH-]Nc1ncnc(C(F)(F)F)n1	41.6
[CH2]C(=O)Oc1nccc(C(C)C)n1	[CH2-]C(=O)Oc1nccc(C(C)C)n1	51.7
N[N]c1ncnc(C(F)(F)F)n1	N[N-]c1ncnc(C(F)(F)F)n1	59.7